Heats of reaction, calculated (gas phase, 298.15 K, ±0.7 kcal/mol)

reaction	type	ΔH (kcal/mol)
COC(=O)CC(O)(C=CCS)OC ⇌ COC(=O)CC(=O)C=CCS + methanol (CO)	reverse of the addition of methanol to the carbonyl group	9.5
COC(=O)CC(=O)CC(Br)CS ⇌ COC(=O)CC(=O)C=CCS + hydrogen bromide (Br)	reverse of the addition of hydrogen bromide to the C=C bond	16.0
COC(=O)CC(=O)CCCS ⇌ COC(=O)CC(=O)C=CCS + hydrogen ([H][H])	reverse of the hydrogenation of the C=C bond	28.1
COC(=O)CC(=O)CC(Cl)CS ⇌ COC(=O)CC(=O)C=CCS + hydrogen chloride (Cl)	reverse of the addition of hydrogen chloride to the C=C bond	14.8